**Calculated geometry of C(=N\c1ccnnc1)/c1nncc2ncncc12, C11H7N7 (gas phase, Å, at the energy minimum)**

25
C11H7N7
N 3.983 0.059 -1.661
H 4.353 1.943 -2.363
C -3.982 1.540 2.001
H 4.308 -2.471 -1.026
C 1.516 1.122 -1.040
H 0.557 1.563 -0.815
N 2.424 1.877 -1.618
N -0.982 0.266 0.336
N -4.919 0.662 1.645
H -0.963 -1.767 0.807
C 1.778 -0.235 -0.718
H -1.926 2.209 1.900
H -4.327 2.337 2.644
C -3.330 -0.471 0.427
N -4.587 -0.342 0.837
C -2.301 0.405 0.794
C 0.908 -1.179 -0.089
C 3.621 1.300 -1.894
N 1.255 -2.428 0.143
C 3.336 -2.072 -0.771
C 3.043 -0.712 -1.065
H -3.143 -1.296 -0.248
C -2.654 1.472 1.595
N 2.488 -2.887 -0.202
C -0.457 -0.896 0.385

Rotational constants (GHz): 1.056, 0.208, 0.180